Enthalpies of homolysis (calculated, isolated molecules, 298.15 K, machine-learned potential, ±2 kJ/mol):

N#Cc1csc(CN)n1:

bond	radicals formed	enthalpy of homolysis (kJ/mol)
C-C	[C]#N + NCc1n[c]cs1	556.6
C-H	N#Cc1[c]sc(CN)n1 + hydrogen atom, [H]	495.5
N-H	N#Cc1csc(C[NH])n1 + hydrogen atom, [H]	416.1
C-C	N#Cc1cs[c]n1 + [CH2]N	410.2
C-H	N#Cc1csc([CH]N)n1 + hydrogen atom, [H]	317.6
C-N	[CH2]c1nc(C#N)cs1 + amino radical, [NH2]	307.5

OCCn1ccnn1:

bond	radicals formed	enthalpy of homolysis (kJ/mol)
C-H	OCCn1[c]cnn1 + hydrogen atom, [H]	507.2
C-H	OCCn1c[c]nn1 + hydrogen atom, [H]	501.0
O-H	[O]CCn1ccnn1 + hydrogen atom, [H]	448.4
C-N	[CH2]CO + C1=CN=N[N]1	410.8
C-O	hydroxyl radical, [OH] + [CH2]Cn1ccnn1	404.5
C-H	OC[CH]n1ccnn1 + hydrogen atom, [H]	396.6
C-H	O[CH]Cn1ccnn1 + hydrogen atom, [H]	395.5
C-C	[CH2]O + [CH2]n1ccnn1	350.8